Calculated conformers (isolated molecules, atoms numbered as in the SMILES, hydrogens last, ±0.1 kcal/mol)

CN(CC=O)C1CCNCC1

{"conformer": "1", "shape": "C1-N2-C3-C4 -74°; N2-C3-C4-O5 146°; C1-N2-C6-C7 -73°; N2 on C6 equatorial", "energy_above_the_lowest_kcal_per_mol": 0.00}
{"conformer": "2", "shape": "C1-N2-C3-C4 -72°; N2-C3-C4-O5 150°; C1-N2-C6-C7 69°; N2 on C6 equatorial", "energy_above_the_lowest_kcal_per_mol": 0.19}
{"conformer": "3", "shape": "C1-N2-C3-C4 -147°; N2-C3-C4-O5 -155°; C1-N2-C6-C7 -178°; N2 on C6 equatorial", "energy_above_the_lowest_kcal_per_mol": 0.76}
{"conformer": "4", "shape": "C1-N2-C3-C4 74°; N2-C3-C4-O5 -145°; C1-N2-C6-C7 -47°; N2 on C6 axial", "energy_above_the_lowest_kcal_per_mol": 1.64}
{"conformer": "5", "shape": "C1-N2-C3-C4 135°; N2-C3-C4-O5 -3°; C1-N2-C6-C7 -171°; N2 on C6 equatorial", "energy_above_the_lowest_kcal_per_mol": 3.13}

C[C@]12CCC[C@](F)(OC(F)(F)F)O[C@@](O)(Cl)[C@]1(F)CCNC2

{"conformer": "1", "shape": "C5-C6-O8-C9 -165°; C6-O8-C9-F10 -39°; O13-C14-O15-H32 45°; C1 on C2 axial; C3 on C2 equatorial; C14 on C17 equatorial; F18 on C17 axial", "energy_above_the_lowest_kcal_per_mol": 0.00}
{"conformer": "2", "shape": "C5-C6-O8-C9 -86°; C6-O8-C9-F10 46°; O13-C14-O15-H32 55°; C1 on C2 axial; C3 on C2 equatorial; C14 on C17 equatorial; F18 on C17 axial", "energy_above_the_lowest_kcal_per_mol": 0.93}
{"conformer": "3", "shape": "C5-C6-O8-C9 160°; C6-O8-C9-F10 44°; O13-C14-O15-H32 44°; C1 on C2 axial; C3 on C2 equatorial; C14 on C17 equatorial; F18 on C17 axial", "energy_above_the_lowest_kcal_per_mol": 0.97}
{"conformer": "4", "shape": "C5-C6-O8-C9 80°; C6-O8-C9-F10 -163°; O13-C14-O15-H32 55°; C1 on C2 axial; C3 on C2 equatorial; C14 on C17 equatorial; F18 on C17 axial", "energy_above_the_lowest_kcal_per_mol": 1.43}

C[C@]12CCC[C@@](F)(OC(F)(F)F)O[C@](O)(Cl)[C@]1(F)CCNC2

{"conformer": "1", "shape": "C5-C6-O8-C9 -91°; C6-O8-C9-F10 47°; O13-C14-O15-H32 -50°; C1 on C2 axial; C3 on C2 equatorial; C14 on C17 equatorial; F18 on C17 axial", "energy_above_the_lowest_kcal_per_mol": 0.00}
{"conformer": "2", "shape": "C5-C6-O8-C9 -155°; C6-O8-C9-F10 -41°; O13-C14-O15-H32 163°; C1 on C2 axial; C3 on C2 equatorial; C14 on C17 equatorial; F18 on C17 axial", "energy_above_the_lowest_kcal_per_mol": 0.09}
{"conformer": "3", "shape": "C5-C6-O8-C9 -165°; C6-O8-C9-F10 77°; O13-C14-O15-H32 109°; C1 on C2 axial; C3 on C2 equatorial; C14 on C17 equatorial; F18 on C17 axial", "energy_above_the_lowest_kcal_per_mol": 1.16}
{"conformer": "4", "shape": "C5-C6-O8-C9 -43°; C6-O8-C9-F10 -166°; O13-C14-O15-H32 66°; C1 on C2 axial; C3 on C2 equatorial; C14 on C17 equatorial; F18 on C17 axial; hydrogen bond O15-H···O8 1.98 Å", "energy_above_the_lowest_kcal_per_mol": 2.73}
{"conformer": "5", "shape": "C5-C6-O8-C9 -91°; C6-O8-C9-F10 47°; O13-C14-O15-H32 114°; C1 on C2 axial; C3 on C2 equatorial; C14 on C17 equatorial; F18 on C17 axial", "energy_above_the_lowest_kcal_per_mol": 2.88}

C=C/C(=N/O)C1(C[C@H]2C[C@]2(Cl)NCn2ccnn2)CCCCC1

{"conformer": "1", "shape": "C1-C2-C3-N4 -40°; C3-N4-O5-H27 177°; C2-C3-C6-C7 -80°; C3-C6-C7-C8 -60°; C6-C7-C8-C9 94°; C3 on C6 axial; C7 on C6 equatorial", "energy_above_the_lowest_kcal_per_mol": 0.00}
{"conformer": "2", "shape": "C1-C2-C3-N4 41°; C3-N4-O5-H27 -177°; C2-C3-C6-C7 -79°; C3-C6-C7-C8 -60°; C6-C7-C8-C9 91°; C3 on C6 axial; C7 on C6 equatorial", "energy_above_the_lowest_kcal_per_mol": 0.63}
{"conformer": "3", "shape": "C1-C2-C3-N4 -42°; C3-N4-O5-H27 179°; C2-C3-C6-C7 -90°; C3-C6-C7-C8 -177°; C6-C7-C8-C9 -167°; C3 on C6 axial; C7 on C6 equatorial", "energy_above_the_lowest_kcal_per_mol": 1.50}
{"conformer": "4", "shape": "C1-C2-C3-N4 40°; C3-N4-O5-H27 -179°; C2-C3-C6-C7 -77°; C3-C6-C7-C8 -60°; C6-C7-C8-C9 90°; C3 on C6 equatorial; C7 on C6 axial", "energy_above_the_lowest_kcal_per_mol": 3.06}

C=C/C(=N\O)C1(C[C@H]2C[C@]2(Cl)NCn2ccnn2)CCCCC1

{"conformer": "1", "shape": "C1-C2-C3-N4 143°; C3-N4-O5-H27 -163°; C2-C3-C6-C7 85°; C3-C6-C7-C8 56°; C6-C7-C8-C9 170°; C3 on C6 equatorial; C7 on C6 axial; hydrogen bond O5-H···N18 2.02 Å", "energy_above_the_lowest_kcal_per_mol": 0.00}
{"conformer": "2", "shape": "C1-C2-C3-N4 4°; C3-N4-O5-H27 180°; C2-C3-C6-C7 -175°; C3-C6-C7-C8 65°; C6-C7-C8-C9 147°; hydrogen bond O5-H···N18 1.86 Å", "energy_above_the_lowest_kcal_per_mol": 2.54}
{"conformer": "3", "shape": "C1-C2-C3-N4 -27°; C3-N4-O5-H27 -176°; C2-C3-C6-C7 69°; C3-C6-C7-C8 60°; C6-C7-C8-C9 95°; C3 on C6 axial; C7 on C6 equatorial", "energy_above_the_lowest_kcal_per_mol": 2.88}
{"conformer": "4", "shape": "C1-C2-C3-N4 24°; C3-N4-O5-H27 177°; C2-C3-C6-C7 -91°; C3-C6-C7-C8 54°; C6-C7-C8-C9 87°; C3 on C6 axial; C7 on C6 equatorial", "energy_above_the_lowest_kcal_per_mol": 3.25}
{"conformer": "5", "shape": "C1-C2-C3-N4 24°; C3-N4-O5-H27 174°; C2-C3-C6-C7 -118°; C3-C6-C7-C8 52°; C6-C7-C8-C9 173°; C3 on C6 equatorial; C7 on C6 axial", "energy_above_the_lowest_kcal_per_mol": 3.31}

CC(=O)Nc1cccc2ccc(C)cc12

{"conformer": "1", "shape": "C1-C2-N4-C5 176°; C2-N4-C5-C6 10°", "energy_above_the_lowest_kcal_per_mol": 0.00}
{"conformer": "2", "shape": "C1-C2-N4-C5 8°; C2-N4-C5-C6 -106°", "energy_above_the_lowest_kcal_per_mol": 0.70}
{"conformer": "3", "shape": "C1-C2-N4-C5 2°; C2-N4-C5-C6 -65°", "energy_above_the_lowest_kcal_per_mol": 0.82}
{"conformer": "4", "shape": "C1-C2-N4-C5 172°; C2-N4-C5-C6 -114°", "energy_above_the_lowest_kcal_per_mol": 1.41}